**Bond lengths and angles, computed (isolated molecules, atoms numbered as in the SMILES, hydrogens last)**

COC(=O)C/C=C\c1cccc(C(=O)O)c1

bond: length (Å)
C1-O2: 1.433
O2-C3: 1.341
C3=O4: 1.205
C3-C5: 1.509
C5-C6: 1.503
C6=C7: 1.339
C7-C8: 1.472
C8:C9: 1.399
C9:C10: 1.392
C10:C11: 1.386
C11:C12: 1.395
C12-C13: 1.483
C13=O14: 1.205
C13-O15: 1.350
C12:C16: 1.391
C16:C8: 1.398
C1-H17: 1.087
C1-H18: 1.083
C1-H19: 1.086
C5-H20: 1.090
C5-H21: 1.086
C6-H22: 1.083
C7-H23: 1.084
C9-H24: 1.082
C10-H25: 1.081
C11-H26: 1.080
O15-H27: 0.965
C16-H28: 1.081

angle: value (degrees)
C1-O2-C3: 114.5
O2-C3-O4: 123.5
O2-C3-C5: 111.2
O4-C3-C5: 125.2
C3-C5-C6: 110.4
C5-C6-C7: 126.5
C6-C7-C8: 127.8
C7-C8-C9: 122.9
C7-C8-C16: 118.4
C9-C8-C16: 118.6
C8-C9-C10: 120.5
C9-C10-C11: 120.5
C10-C11-C12: 119.4
C11-C12-C13: 118.0

COC(=O)C/C=C\c1cccc(C(F)(F)F)c1

bond: length (Å)
C1-O2: 1.433
O2-C3: 1.340
C3=O4: 1.206
C3-C5: 1.509
C5-C6: 1.503
C6=C7: 1.339
C7-C8: 1.473
C8:C9: 1.398
C9:C10: 1.391
C10:C11: 1.388
C11:C12: 1.391
C12-C13: 1.499
C13-F14: 1.342
C13-F15: 1.338
C13-F16: 1.337
C12:C17: 1.387
C17:C8: 1.398
C1-H18: 1.086
C1-H19: 1.087
C1-H20: 1.083
C5-H21: 1.086
C5-H22: 1.090
C6-H23: 1.083
C7-H24: 1.084
C9-H25: 1.082
C10-H26: 1.080
C11-H27: 1.080
C17-H28: 1.081

angle: value (degrees)
C1-O2-C3: 114.5
O2-C3-O4: 123.5
O2-C3-C5: 111.2
O4-C3-C5: 125.2
C3-C5-C6: 110.5
C5-C6-C7: 126.3
C6-C7-C8: 127.5
C7-C8-C9: 122.9
C7-C8-C17: 118.4
C9-C8-C17: 118.7
C8-C9-C10: 120.4
C9-C10-C11: 120.6
C10-C11-C12: 119.1
C11-C12-C13: 119.6